A molecule relaxed and distorted: calculated positions (Å); atoms in the order of the SMILES, hydrogens last

## COC(=O)/C=C/c1ccco1

51.8 kJ/mol higher:
{"atoms": ["C", "O", "C", "O", "C", "C", "C", "C", "C", "C", "O", "H", "H", "H", "H", "H", "H", "H", "H"],
 "positions": [[-2.409, 0.614, 3.502], [-2.093, 0.374, 2.127], [-0.775, 0.323, 1.865], [0.076, 0.465, 2.71], [-0.535, 0.076, 0.434], [0.724, -0.007, -0.021], [1.092, -0.245, -1.388], [2.31, -0.353, -1.993], [2.056, -0.589, -3.376], [0.707, -0.606, -3.508], [0.1, -0.4, -2.312], [-2.0, 1.569, 3.821], [-3.491, 0.623, 3.555], [-1.916, -0.333, 4.252], [-1.39, -0.034, -0.217], [1.539, 0.112, 0.682], [3.264, -0.273, -1.501], [2.775, -0.728, -4.164], [0.051, -0.749, -4.347]]}

Relaxed:
{"atoms": ["C", "O", "C", "O", "C", "C", "C", "C", "C", "C", "O", "H", "H", "H", "H", "H", "H", "H", "H"],
 "positions": [[-2.409, 0.614, 3.502], [-2.093, 0.374, 2.127], [-0.775, 0.323, 1.865], [0.076, 0.465, 2.71], [-0.535, 0.076, 0.434], [0.724, -0.007, -0.021], [1.092, -0.245, -1.388], [2.31, -0.353, -1.993], [2.056, -0.589, -3.376], [0.707, -0.606, -3.508], [0.1, -0.4, -2.312], [-2.0, 1.569, 3.821], [-3.491, 0.623, 3.555], [-1.998, -0.174, 4.127], [-1.39, -0.034, -0.217], [1.539, 0.112, 0.682], [3.264, -0.273, -1.501], [2.775, -0.728, -4.164], [0.051, -0.749, -4.347]]}